# Conformers, computed (isolated molecules, atoms numbered as in the SMILES, hydrogens last, machine-learned potential, ±0.4 kJ/mol)

## O=C(CCl)/N=C/S

conformer: shape, energy above the lowest (kJ/mol)
1: O1-C2-C3-Cl4 -126°; O1-C2-N5-C6 39°; N5-C6-S7-H11 1°, 0.00
2: O1-C2-C3-Cl4 122°; O1-C2-N5-C6 -42°; N5-C6-S7-H11 178°, 3.13

11
O=C(CCl)/N=C/S conformer 1, 0.00 kJ/mol
O 1.858 -0.172 0.513
C 0.858 0.212 -0.045
C 0.792 1.555 -0.729
Cl -0.594 2.494 -0.128
N -0.312 -0.561 -0.200
C -0.618 -1.286 0.802
S -1.954 -2.385 0.815
H 0.654 1.418 -1.798
H 1.699 2.110 -0.522
H -0.055 -1.265 1.736
H -2.325 -2.121 -0.445

11
O=C(CCl)/N=C/S conformer 2, 3.13 kJ/mol
O -1.503 -1.057 0.351
C -0.347 -0.721 0.453
C 0.760 -1.716 0.705
Cl 1.972 -1.617 -0.595
N 0.091 0.617 0.429
C -0.462 1.359 -0.444
S -0.085 3.051 -0.511
H 0.350 -2.718 0.715
H 1.264 -1.485 1.638
H -1.177 0.980 -1.174
H -0.864 3.309 -1.566

## O=C(CCl)/N=C\S

1: O1-C2-C3-Cl4 -122°; O1-C2-N5-C6 60°; N5-C6-S7-H11 -9°, 0.00
2: O1-C2-C3-Cl4 -116°; O1-C2-N5-C6 15°; N5-C6-S7-H11 172°, 2.38

11
O=C(CCl)/N=C\S conformer 1, 0.00 kJ/mol
O 0.971 1.066 1.012
C 0.447 0.631 0.011
C -0.542 1.444 -0.791
Cl -2.091 0.569 -0.881
N 0.756 -0.602 -0.563
C 0.605 -1.701 0.058
S -0.039 -2.021 1.650
H -0.186 1.585 -1.807
H -0.712 2.392 -0.296
H 0.897 -2.616 -0.446
H -0.105 -0.746 2.053

11
O=C(CCl)/N=C\S conformer 2, 2.38 kJ/mol
O -0.163 1.451 -0.535
C 0.050 0.262 -0.644
C -0.111 -0.456 -1.959
Cl -1.421 -1.653 -1.821
N 0.488 -0.567 0.402
C 0.393 -0.105 1.594
S -0.232 1.440 2.104
H 0.797 -0.995 -2.212
H -0.380 0.253 -2.732
H 0.741 -0.738 2.401
H -0.165 1.107 3.402

## O=C(CCl)/N=C/[N+](=O)[O-]

1: O1-C2-C3-Cl4 -120°; O1-C2-N5-C6 79°; N5-C6-N7-O8 -4°, 0.00
2: O1-C2-C3-Cl4 -8°; O1-C2-N5-C6 58°; N5-C6-N7-O8 180°, 5.56
3: O1-C2-C3-Cl4 1°; O1-C2-N5-C6 -2°; N5-C6-N7-O8 -178°, 11.10

12
O=C(CCl)/N=C/[N+](=O)[O-] conformer 1, 0.00 kJ/mol
O -0.772 1.785 1.240
C -0.453 0.649 1.020
C 0.103 -0.284 2.069
Cl 1.731 -0.819 1.590
N -0.672 0.029 -0.230
C 0.104 0.255 -1.179
N -0.177 -0.382 -2.493
O -1.103 -1.158 -2.583
O 0.590 -0.038 -3.384
H -0.522 -1.166 2.165
H 0.179 0.251 3.008
H 0.992 0.878 -1.222

12
O=C(CCl)/N=C/[N+](=O)[O-] conformer 2, 5.56 kJ/mol
O -1.627 0.017 1.354
C -0.556 -0.340 0.960
C 0.567 -0.913 1.791
Cl 0.243 -0.808 3.514
N -0.212 -0.361 -0.426
C -0.285 0.724 -1.041
N 0.009 0.745 -2.497
O -0.095 1.854 -3.007
O 0.317 -0.288 -3.050
H 1.490 -0.382 1.565
H 0.701 -1.956 1.510
H -0.551 1.710 -0.674

12
O=C(CCl)/N=C/[N+](=O)[O-] conformer 3, 11.10 kJ/mol
O -1.027 1.185 1.153
C -0.676 0.827 0.068
C -1.078 1.427 -1.250
Cl -2.163 2.797 -1.077
N 0.224 -0.292 -0.177
C 0.647 -0.849 0.862
N 1.566 -2.006 0.727
O 1.889 -2.508 1.798
O 1.917 -2.357 -0.379
H -1.558 0.653 -1.846
H -0.177 1.736 -1.777
H 0.436 -0.613 1.899

## O=C(CCl)/N=C\[N+](=O)[O-]

1: O1-C2-C3-Cl4 168°; O1-C2-N5-C6 -96°; N5-C6-N7-O8 174°, 0.00
2: O1-C2-C3-Cl4 -8°; O1-C2-N5-C6 87°; N5-C6-N7-O8 -166°, 7.96
3: O1-C2-C3-Cl4 -98°; O1-C2-N5-C6 -90°; N5-C6-N7-O8 -13°, 8.33

12
O=C(CCl)/N=C\[N+](=O)[O-] conformer 1, 0.00 kJ/mol
O -1.150 1.757 0.584
C -0.288 1.116 0.050
C 1.173 1.326 0.393
Cl 2.278 0.092 -0.234
N -0.565 0.292 -1.063
C -0.802 -0.927 -1.016
N -0.780 -1.713 0.258
O -1.137 -2.874 0.159
O -0.409 -1.142 1.267
H 1.248 1.344 1.474
H 1.479 2.287 -0.011
H -1.048 -1.556 -1.861

12
O=C(CCl)/N=C\[N+](=O)[O-] conformer 2, 7.96 kJ/mol
O 1.426 1.252 0.819
C 0.387 0.666 0.769
C -0.123 -0.371 1.745
Cl 1.105 -0.822 2.918
N -0.618 1.035 -0.175
C -0.693 0.604 -1.340
N 0.228 -0.439 -1.897
O 0.205 -0.556 -3.110
O 0.903 -1.077 -1.109
H -0.431 -1.257 1.196
H -0.982 0.038 2.271
H -1.407 0.927 -2.086

12
O=C(CCl)/N=C\[N+](=O)[O-] conformer 3, 8.33 kJ/mol
O 0.941 -1.361 -1.291
C 0.767 -0.708 -0.302
C 1.731 0.333 0.213
Cl 2.735 -0.377 1.497
N -0.319 -0.988 0.571
C -1.450 -0.479 0.484
N -1.804 0.572 -0.526
O -0.888 1.113 -1.123
O -2.994 0.799 -0.649
H 1.209 1.188 0.630
H 2.376 0.632 -0.605
H -2.304 -0.725 1.102